# Calculated reaction energies (isolated molecules, 298.15 K, machine-learned potential, ±3 kJ/mol)

reaction: ΔH (kJ/mol)
- [SiH3]CC=Cc1ccccc1 + bromine (BrBr) -> [SiH3]CC(Br)C(Br)c1ccccc1: -105
- [SiH3]CC=Cc1ccccc1 + hydrogen chloride (Cl) -> [SiH3]CC(Cl)Cc1ccccc1: -53
- COc1ccc(F)cc1Cc1ccccc1 + nitric acid (O[N+](=O)[O-]) -> COc1ccc(F)cc1Cc1cccc([N+](=O)[O-])c1 + water (O): -130
- COc1ccc(F)cc1Cc1ccccc1 + methane (C) -> COc1ccc(F)cc1C + toluene (Cc1ccccc1): 11
- N#CC(NC1CO1)C(=O)O + methane (C) -> acetonitrile (CC#N) + O=C(O)CNC1CO1: -17
- N#CC(NC1CO1)C(=O)O + chlorine (ClCl) -> N#CC(NC1(Cl)CO1)C(=O)O + hydrogen chloride (Cl): -118
- Brc1ccc2cccc(-c3ccccc3)c2c1 + hydrogen chloride (Cl) -> Clc1ccc2cccc(-c3ccccc3)c2c1 + hydrogen bromide (Br): 5
- Brc1ccc2cccc(-c3ccccc3)c2c1 + nitric acid (O[N+](=O)[O-]) -> O=[N+]([O-])c1ccc(-c2ccccc2)c2cc(Br)ccc12 + water (O): -113